## Bond dissociation enthalpies, calculated (gas phase, 298.15 K, some bonds left out, from a machine-learned potential, ±1.9 kJ/mol)

### CCC(Br)OC(F)(F)F

bond: radicals formed; bond dissociation enthalpy (kJ/mol)
- C-C: methyl radical ([CH3]) + [CH2]C(Br)OC(F)(F)F; 376.7
- C-C: ethyl radical ([CH2]C) + FC(F)(F)O[CH]Br; 387.5
- C-Br: CC[CH]OC(F)(F)F + bromine atom ([Br]); 286.3
- C-O: CC[CH]Br + [O]C(F)(F)F; 403.8
- C-O: CCC([O])Br + F[C](F)F; 420.2
- C-F: CCC(Br)O[C](F)F + fluorine atom ([F]); 530.9
- C-H: [CH2]CC(Br)OC(F)(F)F + hydrogen atom ([H]); 427.3
- C-H: C[CH]C(Br)OC(F)(F)F + hydrogen atom ([H]); 408.6
- C-H: CC[C](Br)OC(F)(F)F + hydrogen atom ([H]); 413.8

### CCC(Br)Oc1ccccc1

- C-C: methyl radical ([CH3]) + [CH2]C(Br)Oc1ccccc1; 372.2
- C-C: ethyl radical ([CH2]C) + Br[CH]Oc1ccccc1; 375.6
- C-Br: CC[CH]Oc1ccccc1 + bromine atom ([Br]); 291.6
- C-O: CC[CH]Br + phenoxy radical ([O]c1ccccc1); 285.7
- C-O: CCC([O])Br + phenyl radical ([c]1ccccc1); 422.0
- C-H: [CH2]CC(Br)Oc1ccccc1 + hydrogen atom ([H]); 426.0
- C-H: C[CH]C(Br)Oc1ccccc1 + hydrogen atom ([H]); 404.5
- C-H: CC[C](Br)Oc1ccccc1 + hydrogen atom ([H]); 402.9
- C-H: CCC(Br)Oc1[c]cccc1 + hydrogen atom ([H]); 471.7
- C-H: CCC(Br)Oc1c[c]ccc1 + hydrogen atom ([H]); 471.5
- C-H: CCC(Br)Oc1cc[c]cc1 + hydrogen atom ([H]); 475.7

### CCC(Br)P(C)C

- C-C: methyl radical ([CH3]) + [CH2]C(Br)P(C)C; 367.3
- C-C: ethyl radical ([CH2]C) + CP(C)[CH]Br; 355.6
- C-Br: CC[CH]P(C)C + bromine atom ([Br]); 284.0
- C-P: CC[CH]Br + C[P]C; 302.0
- C-P: CCC(Br)[P]C + methyl radical ([CH3]); 312.6
- C-H: [CH2]CC(Br)P(C)C + hydrogen atom ([H]); 426.1
- C-H: C[CH]C(Br)P(C)C + hydrogen atom ([H]); 399.5
- C-H: CC[C](Br)P(C)C + hydrogen atom ([H]); 394.5
- C-H: [CH2]P(C)C(Br)CC + hydrogen atom ([H]); 412.0

### CCCC(Br)CCO

- C-C: methyl radical ([CH3]) + [CH2]CC(Br)CCO; 374.0
- C-C: ethyl radical ([CH2]C) + [CH2]C(Br)CCO; 361.3
- C-C: [CH2]CC + OCC[CH]Br; 373.7
- C-Br: CCC[CH]CCO + bromine atom ([Br]); 301.1
- C-C: CCC[CH]Br + [CH2]CO; 374.3
- C-C: [CH2]C(Br)CCC + [CH2]O; 354.8
- C-O: [CH2]CC(Br)CCC + hydroxyl radical ([OH]); 395.1
- C-H: [CH2]CCC(Br)CCO + hydrogen atom ([H]); 424.5
- C-H: C[CH]CC(Br)CCO + hydrogen atom ([H]); 412.4
- C-H: CC[CH]C(Br)CCO + hydrogen atom ([H]); 402.7
- C-H: CCC[C](Br)CCO + hydrogen atom ([H]); 403.8
- C-H: CCCC(Br)[CH]CO + hydrogen atom ([H]); 408.1
- C-H: CCCC(Br)C[CH]O + hydrogen atom ([H]); 400.0
- O-H: CCCC(Br)CC[O] + hydrogen atom ([H]); 437.9

### CCCC(Br)N(C)C

- C-C: methyl radical ([CH3]) + [CH2]CC(Br)N(C)C; 375.2
- C-C: [CH2]CC + CN(C)[CH]Br; 372.0
- C-Br: CCC[CH]N(C)C + bromine atom ([Br]); 297.5
- C-N: CCC[CH]Br + C[N]C; 357.1
- C-N: CCCC(Br)[N]C + methyl radical ([CH3]); 348.7
- C-H: [CH2]CCC(Br)N(C)C + hydrogen atom ([H]); 424.6
- C-H: C[CH]CC(Br)N(C)C + hydrogen atom ([H]); 413.9
- C-H: CCC[C](Br)N(C)C + hydrogen atom ([H]); 408.3
- C-H: [CH2]N(C)C(Br)CCC + hydrogen atom ([H]); 393.6

### CCCC(C)Br

- C-C: methyl radical ([CH3]) + [CH2]CC(C)Br; 375.5
- C-C: ethyl radical ([CH2]C) + [CH2]C(C)Br; 363.7
- C-C: [CH2]CC + C[CH]Br; 373.0
- C-C: CCC[CH]Br + methyl radical ([CH3]); 374.9
- C-Br: C[CH]CCC + bromine atom ([Br]); 299.8
- C-H: [CH2]CCC(C)Br + hydrogen atom ([H]); 425.1
- C-H: C[CH]CC(C)Br + hydrogen atom ([H]); 414.3
- C-H: CC[CH]C(C)Br + hydrogen atom ([H]); 402.3
- C-H: CCC[C](C)Br + hydrogen atom ([H]); 406.9
- C-H: [CH2]C(Br)CCC + hydrogen atom ([H]); 417.8

### CCCC([SiH3])Br

- C-C: methyl radical ([CH3]) + [CH2]CC([SiH3])Br; 377.1
- C-C: ethyl radical ([CH2]C) + [CH2]C([SiH3])Br; 359.9
- C-C: [CH2]CC + [SiH3][CH]Br; 355.7
- C-Si: CCC[CH]Br + [SiH3]; 347.8
- C-Br: CCC[CH][SiH3] + bromine atom ([Br]); 284.7
- C-H: [CH2]CCC([SiH3])Br + hydrogen atom ([H]); 424.9
- C-H: C[CH]CC([SiH3])Br + hydrogen atom ([H]); 414.2
- C-H: CC[CH]C([SiH3])Br + hydrogen atom ([H]); 399.8
- C-H: CCC[C]([SiH3])Br + hydrogen atom ([H]); 389.8
- Si-H: CCCC([SiH2])Br + hydrogen atom ([H]); 384.6

### CN(C)C(Br)CC(C)(C)C

- C-N: methyl radical ([CH3]) + C[N]C(Br)CC(C)(C)C; 349.1
- C-N: C[N]C + CC(C)(C)C[CH]Br; 352.2
- C-Br: CN(C)[CH]CC(C)(C)C + bromine atom ([Br]); 292.5
- C-C: CN(C)[CH]Br + [CH2]C(C)(C)C; 368.9
- C-C: C[C](C)CC(Br)N(C)C + methyl radical ([CH3]); 358.3
- C-H: [CH2]N(C)C(Br)CC(C)(C)C + hydrogen atom ([H]); 395.1
- C-H: CN(C)[C](Br)CC(C)(C)C + hydrogen atom ([H]); 406.7
- C-H: [CH2]C(C)(C)CC(Br)N(C)C + hydrogen atom ([H]); 430.1